**Computed deprotonation enthalpies (gas phase, 298.15 K, ±1.8 kJ/mol)**

CC(=O)ON=CCl:

ion formed	atom	deprotonation enthalpy (kJ/mol)
[CH2-]C(=O)ON=CCl	C	1512

COC(=O)C(N)Cl:

ion formed	atom	deprotonation enthalpy (kJ/mol)
COC(=O)[C-](N)Cl	C	1541

N=CC=CC(=O)O:

ion formed	atom	deprotonation enthalpy (kJ/mol)
N=CC=CC(=O)[O-]	O	1408

O=CCCC(=O)CCO:

ion formed	atom	deprotonation enthalpy (kJ/mol)
O=C[CH-]CC(=O)CCO	C	1439
O=CC[CH-]C(=O)CCO	C	1450
O=CCCC(=O)[CH-]CO	C	1472
O=CCCC(=O)CC[O-]	O	1515